Bonds broken and formed (calculated, isolated molecules, 298.15 K, bond dissociation enthalpies in kcal/mol, ±0.5 kcal/mol)

CC(C)(O)CC=O + O -> OO + CC(C)CC=O: ΔH 69.0 kcal/mol
  broken: O-C in CC(C)(O)CC=O 97.1, O-H in O 118.6
  formed: O-O in OO 50.1, C-H in CC(C)CC=O 96.6